## Calculated isomers of C10H15N5S2 (gas phase, 298.15 K, ±1.1 kJ/mol)

isomer: enthalpy above the lowest of these (kJ/mol)
- C[C@]1(S)C[C@H](N)CC[C@]1(S)C#Cn1ncnn1: 0
- C[C@]1(S)C[C@@H](N)CC[C@]1(S)C#Cn1ncnn1: 7
- C[C@]1(S)C[C@@H](N)CC[C@@]1(S)C#Cn1ncnn1: 1
- C[C@]1(S)C[C@H](N)CC[C@@]1(S)C#Cn1ncnn1: 3